## Bond strengths (computed, gas phase, 298.15 K, from a machine-learned potential, ±0.5 kcal/mol)

### N#CC1C=CCCC1

bond	radicals formed	bond dissociation enthalpy (kcal/mol)
C-H	N#CC1[C]=CCCC1 + hydrogen atom ([H])	111.0
C-H	N#CC1C=[C]CCC1 + hydrogen atom ([H])	109.5
C-C	[C]#N + [CH]1C=CCCC1	104.0
C-H	N#CC1[CH]CCC=C1 + hydrogen atom ([H])	100.5
C-H	N#CC1C=CC[CH]C1 + hydrogen atom ([H])	99.0
C-H	N#CC1C=C[CH]CC1 + hydrogen atom ([H])	84.3
C-H	N#C[C]1C=CCCC1 + hydrogen atom ([H])	77.8

### C#Cc1ccc(C(=O)O)cc1

bond	radicals formed	bond dissociation enthalpy (kcal/mol)
C-C	[C]#C + O=C(O)c1cc[c]cc1	139.6
C-H	[C]#Cc1ccc(C(=O)O)cc1 + hydrogen atom ([H])	131.8
C-H	C#Cc1[c]cc(C(=O)O)cc1 + hydrogen atom ([H])	114.3
C-H	C#Cc1c[c]c(C(=O)O)cc1 + hydrogen atom ([H])	114.1
C-O	C#Cc1ccc([C]=O)cc1 + hydroxyl radical ([OH])	109.7
O-H	C#Cc1ccc(C([O])=O)cc1 + hydrogen atom ([H])	109.7
C-C	C#Cc1cc[c]cc1 + O=[C]O	106.9

### C=Cc1ccncc1N

bond	radicals formed	bond dissociation enthalpy (kcal/mol)
C-C	vinyl radical ([CH]=C) + Nc1[c]ccnc1	115.7
C-H	C=Cc1[c]cncc1N + hydrogen atom ([H])	112.8
C-H	[CH]=Cc1ccncc1N + hydrogen atom ([H])	111.6
C-H	C=Cc1c[c]ncc1N + hydrogen atom ([H])	108.4
C-H	C=Cc1ccn[c]c1N + hydrogen atom ([H])	106.4
C-N	C=Cc1[c]cncc1 + amino radical ([NH2])	103.5
C-H	C=[C]c1ccncc1N + hydrogen atom ([H])	101.2
N-H	C=Cc1ccncc1[NH] + hydrogen atom ([H])	89.8

### CN(C)CC(=O)CBr

bond	radicals formed	bond dissociation enthalpy (kcal/mol)
C-H	[CH2]N(C)CC(=O)CBr + hydrogen atom ([H])	92.8
C-H	CN(C)CC(=O)[CH]Br + hydrogen atom ([H])	91.2
C-C	CN(C)C[C]=O + [CH2]Br	80.3
C-N	methyl radical ([CH3]) + C[N]CC(=O)CBr	78.6
C-H	CN(C)[CH]C(=O)CBr + hydrogen atom ([H])	77.0
C-C	[CH2]N(C)C + O=[C]CBr	74.8
C-N	C[N]C + [CH2]C(=O)CBr	73.2
C-Br	[CH2]C(=O)CN(C)C + bromine atom ([Br])	62.4

### Cc1cocc1C#N

bond	radicals formed	bond dissociation enthalpy (kcal/mol)
C-C	Cc1[c]coc1 + [C]#N	141.2
C-H	Cc1[c]occ1C#N + hydrogen atom ([H])	120.9
C-H	Cc1co[c]c1C#N + hydrogen atom ([H])	120.8
C-C	methyl radical ([CH3]) + N#Cc1[c]coc1	113.4
C-H	[CH2]c1cocc1C#N + hydrogen atom ([H])	91.4

### COCCP(=O)(OC)OC

bond	radicals formed	bond dissociation enthalpy (kcal/mol)
O-P	COCC[P](=O)OC + methoxy radical (C[O])	109.2
C-H	COC[CH]P(=O)(OC)OC + hydrogen atom ([H])	100.2
C-H	[CH2]OP(=O)(CCOC)OC + hydrogen atom ([H])	98.7
C-H	[CH2]OCCP(=O)(OC)OC + hydrogen atom ([H])	95.9
C-H	CO[CH]CP(=O)(OC)OC + hydrogen atom ([H])	94.1
C-P	[CH2]COC + CO[P](=O)OC	92.2
C-O	COCCP([O])(=O)OC + methyl radical ([CH3])	90.2
C-C	[CH2]OC + [CH2]P(=O)(OC)OC	86.9
C-O	methoxy radical (C[O]) + [CH2]CP(=O)(OC)OC	85.1
C-O	methyl radical ([CH3]) + COP(=O)(CC[O])OC	83.9